**Reaction enthalpies from bond strengths, computed (gas phase, 298.15 K, bond dissociation enthalpies in kJ/mol, machine-learned potential, ±3 kJ/mol)**

COP(=O)(OC)Oc1cccc(CCl)c1 + F → CF + COP(=O)(O)Oc1cccc(CCl)c1; broken C-O in COP(=O)(OC)Oc1cccc(CCl)c1 380.9, F-H in F 570.3; formed C-F in CF 461.5, O-H in COP(=O)(O)Oc1cccc(CCl)c1 480.9; ΔH 951.2 - 942.4 = 8.8 kJ/mol